Computed conformers (isolated molecules, atoms numbered as in the SMILES, hydrogens last, from a machine-learned potential, ±0.4 kJ/mol)

O=C(Nc1ccccc1)N[C@H]1CC[C@H]2CCCCC[C@H]2[C@@H]2CC[C@H]21:

conformer: shape | relative energy (kJ/mol)
- 1: O1-C2-N3-C4 172°; C2-N3-C4-C5 60°; O1-C2-N10-C11 0°; C2-N10-C11-C12 79° | 0.00
- 2: O1-C2-N3-C4 170°; C2-N3-C4-C5 -121°; O1-C2-N10-C11 -3°; C2-N10-C11-C12 79° | 0.05
- 3: O1-C2-N3-C4 -175°; C2-N3-C4-C5 -59°; O1-C2-N10-C11 -7°; C2-N10-C11-C12 149° | 0.61
- 4: O1-C2-N3-C4 -4°; C2-N3-C4-C5 23°; O1-C2-N10-C11 -11°; C2-N10-C11-C12 152° | 3.31
- 5: O1-C2-N3-C4 171°; C2-N3-C4-C5 59°; O1-C2-N10-C11 -3°; C2-N10-C11-C12 142° | 3.63

N#C[C@](N)(CC(=O)O)CC1CCC1:

- 1: C2-C3-N4-H14 64°; C2-C3-C5-C6 63°; C3-C5-C6-O7 7°; C5-C6-O8-H18 -179°; C2-C3-C9-C10 61°; hydrogen bond N4-H···O7 2.18 Å | 0.00
- 2: C2-C3-N4-H14 -47°; C2-C3-C5-C6 -177°; C3-C5-C6-O7 142°; C5-C6-O8-H18 4°; C2-C3-C9-C10 57°; hydrogen bond O8-H···N4 1.82 Å | 0.77
- 3: C2-C3-N4-H14 61°; C2-C3-C5-C6 60°; C3-C5-C6-O7 16°; C5-C6-O8-H18 -178°; C2-C3-C9-C10 176°; hydrogen bond N4-H···O7 2.18 Å | 0.85
- 4: C2-C3-N4-H14 71°; C2-C3-C5-C6 -175°; C3-C5-C6-O7 140°; C5-C6-O8-H18 6°; C2-C3-C9-C10 -58°; hydrogen bond O8-H···N4 1.82 Å | 0.88
- 5: C2-C3-N4-H14 -47°; C2-C3-C5-C6 -176°; C3-C5-C6-O7 140°; C5-C6-O8-H18 6°; C2-C3-C9-C10 -60°; hydrogen bond O8-H···N4 1.83 Å | 3.68

C#CCC(=O)SCCCO:

- 1: C2-C3-C4-O5 -90°; C3-C4-S6-C7 -177°; C4-S6-C7-C8 -81°; S6-C7-C8-C9 -64°; C7-C8-C9-O10 -59° | 0.00
- 2: C2-C3-C4-O5 35°; C3-C4-S6-C7 -176°; C4-S6-C7-C8 -73°; S6-C7-C8-C9 152°; C7-C8-C9-O10 -57°; hydrogen bond O10-H···O5 2.23 Å | 0.48
- 3: C2-C3-C4-O5 1°; C3-C4-S6-C7 180°; C4-S6-C7-C8 -79°; S6-C7-C8-C9 179°; C7-C8-C9-O10 61° | 0.78
- 4: C2-C3-C4-O5 -19°; C3-C4-S6-C7 176°; C4-S6-C7-C8 74°; S6-C7-C8-C9 -152°; C7-C8-C9-O10 57°; hydrogen bond O10-H···O5 2.26 Å | 0.78
- 5: C2-C3-C4-O5 -90°; C3-C4-S6-C7 -176°; C4-S6-C7-C8 77°; S6-C7-C8-C9 178°; C7-C8-C9-O10 -61° | 1.44

COC(=O)CC(=O)Nc1cccc(C#N)c1:

- 1: C1-O2-C3-O4 0°; O2-C3-C5-C6 -179°; C3-C5-C6-O7 180°; C5-C6-N8-C9 180°; C6-N8-C9-C10 0°; hydrogen bond N8-H···O4 1.85 Å | 0.00
- 2: C1-O2-C3-O4 1°; O2-C3-C5-C6 -141°; C3-C5-C6-O7 151°; C5-C6-N8-C9 -180°; C6-N8-C9-C10 -176°; hydrogen bond N8-H···O4 1.92 Å | 0.20
- 3: C1-O2-C3-O4 0°; O2-C3-C5-C6 180°; C3-C5-C6-O7 -180°; C5-C6-N8-C9 -180°; C6-N8-C9-C10 180°; hydrogen bond N8-H···O4 1.86 Å | 0.75
- 4: C1-O2-C3-O4 -1°; O2-C3-C5-C6 -73°; C3-C5-C6-O7 -133°; C5-C6-N8-C9 179°; C6-N8-C9-C10 0° | 10.79
- 5: C1-O2-C3-O4 -1°; O2-C3-C5-C6 -73°; C3-C5-C6-O7 -133°; C5-C6-N8-C9 179°; C6-N8-C9-C10 -179° | 12.69

CC(C)(C)C/C=C\F:

- 1: C1-C2-C5-C6 -177°; C2-C5-C6-C7 -106° | 0.00
- 2: C1-C2-C5-C6 62°; C2-C5-C6-C7 0° | 20.64

O=C[C@H]1CCCC[C@]1(Cl)OC(F)(F)F:

- 1: O1-C2-C3-C4 20°; C7-C8-O10-C11 41°; C8-O10-C11-F12 166°; C2 on C3 equatorial; Cl9 on C8 axial; O10 on C8 equatorial | 0.00
- 2: O1-C2-C3-C4 21°; C7-C8-O10-C11 77°; C8-O10-C11-F12 -38°; C2 on C3 equatorial; Cl9 on C8 axial; O10 on C8 equatorial | 3.14
- 3: O1-C2-C3-C4 17°; C7-C8-O10-C11 -36°; C8-O10-C11-F12 -169°; C2 on C3 equatorial; Cl9 on C8 axial; O10 on C8 equatorial | 8.87